Molecules relaxed and distorted, calculated positions (bohr). Atoms in the order of the SMILES, hydrogens last

CC(=O)OCC(=O)/N=C/C(F)(F)F

Relaxed:
C1: at (-1.740, 6.077, -1.868)
C2: at (-1.044, 3.672, -0.563)
O3: at (-2.213, 1.718, -0.634)
O4: at (1.148, 3.900, 0.718)
C5: at (1.933, 1.605, 1.867)
C6: at (2.346, -0.417, -0.127)
O7: at (3.116, 0.008, -2.218)
N8: at (1.912, -2.877, 0.803)
C9: at (0.019, -4.048, -0.054)
C10: at (-0.531, -6.707, 0.828)
F11: at (-2.778, -6.769, 1.984)
F12: at (1.190, -7.589, 2.405)
F13: at (-0.657, -8.248, -1.166)
H14: at (-1.455, 7.685, -0.622)
H15: at (-3.687, 5.975, -2.497)
H16: at (-0.502, 6.307, -3.494)
H17: at (0.546, 0.964, 3.243)
H18: at (3.714, 2.009, 2.805)
H19: at (-1.316, -3.268, -1.412)

0.3640 hartree higher:
C1: at (-2.022, 6.313, -2.466)
C2: at (-1.012, 3.785, -0.544)
O3: at (-2.083, 1.900, -0.278)
O4: at (0.806, 4.053, 0.885)
C5: at (1.765, 1.541, 1.808)
C6: at (2.434, -0.339, -0.156)
O7: at (3.140, -0.342, -2.240)
N8: at (2.127, -2.870, 0.677)
C9: at (-0.108, -3.941, -0.139)
C10: at (-0.787, -6.772, 0.665)
F11: at (-2.827, -6.968, 2.221)
F12: at (1.092, -7.950, 1.979)
F13: at (-0.650, -8.185, -1.208)
H14: at (-1.459, 8.021, -0.583)
H15: at (-3.440, 5.862, -2.496)
H16: at (-0.502, 6.272, -3.438)
H17: at (0.428, 0.942, 3.501)
H18: at (3.665, 1.960, 2.583)
H19: at (-1.075, -3.278, -1.273)

c1cc(-c2ccc(C3CCC3)cc2)ccn1

0.2292 hartree higher:
C1: at (-5.317, 2.106, -7.938)
C2: at (-3.811, 1.902, -5.746)
C3: at (-2.550, -0.225, -4.647)
C4: at (-0.948, -0.275, -2.390)
C5: at (0.478, 1.939, -1.952)
C6: at (2.154, 1.766, -0.084)
C7: at (1.887, -0.239, 1.979)
C8: at (3.379, -0.151, 4.319)
C9: at (3.731, 2.495, 5.850)
C10: at (3.648, 0.497, 8.195)
C11: at (2.810, -1.496, 6.531)
C12: at (0.254, -2.162, 1.371)
C13: at (-1.160, -2.328, -1.069)
C14: at (-3.435, -2.508, -6.038)
C15: at (-4.589, -2.275, -8.566)
N16: at (-5.729, -0.009, -9.137)
H17: at (-6.223, 3.661, -8.663)
H18: at (-3.769, 3.694, -4.887)
H19: at (0.559, 3.422, -3.231)
H20: at (3.178, 3.385, 0.614)
H21: at (5.534, -0.685, 3.787)
H22: at (4.925, 3.696, 5.572)
H23: at (1.784, 3.322, 5.915)
H24: at (5.732, 0.406, 8.763)
H25: at (2.833, 1.191, 9.880)
H26: at (0.497, -1.606, 6.960)
H27: at (3.294, -3.358, 6.988)
H28: at (0.185, -3.960, 2.860)
H29: at (-2.444, -3.802, -1.113)
H30: at (-2.106, -4.214, -5.445)
H31: at (-4.929, -3.820, -9.325)

Relaxed:
C1: at (-5.285, 1.874, -7.867)
C2: at (-3.820, 1.995, -5.693)
C3: at (-2.711, -0.207, -4.754)
C4: at (-1.132, -0.185, -2.455)
C5: at (0.443, 1.865, -1.915)
C6: at (1.926, 1.881, 0.247)
C7: at (1.880, -0.140, 1.942)
C8: at (3.513, -0.107, 4.252)
C9: at (3.626, 2.317, 5.887)
C10: at (3.827, 0.601, 8.237)
C11: at (2.698, -1.569, 6.644)
C12: at (0.298, -2.178, 1.409)
C13: at (-1.184, -2.205, -0.761)
C14: at (-3.164, -2.430, -6.098)
C15: at (-4.657, -2.351, -8.254)
N16: at (-5.720, -0.248, -9.158)
H17: at (-6.162, 3.569, -8.604)
H18: at (-3.584, 3.775, -4.722)
H19: at (0.539, 3.437, -3.218)
H20: at (3.139, 3.483, 0.627)
H21: at (5.439, -0.661, 3.743)
H22: at (5.143, 3.659, 5.532)
H23: at (1.818, 3.303, 5.830)
H24: at (5.791, 0.226, 8.724)
H25: at (2.810, 1.171, 9.929)
H26: at (0.644, -1.614, 6.801)
H27: at (3.442, -3.464, 6.920)
H28: at (0.208, -3.751, 2.711)
H29: at (-2.427, -3.788, -1.114)
H30: at (-2.329, -4.196, -5.503)
H31: at (-5.007, -4.062, -9.318)